Calculated geometry (gas phase, Å, at the energy minimum):

16
C4H9NO2
H 2.33 1.55 1.38
C 0.30 0.12 0.56
O 1.40 -0.47 0.03
H 1.12 -1.35 -0.27
N 0.27 1.31 0.97
H -1.81 -0.19 0.68
H -0.84 -1.35 1.61
O -0.90 -1.76 -0.36
C -0.90 -0.79 0.68
H 1.37 3.04 1.34
H -1.27 -1.99 -2.34
C 1.51 2.07 0.88
H 1.80 2.21 -0.16
H -2.36 -0.85 -1.52
C -1.33 -1.20 -1.59
H -0.69 -0.37 -1.89
SMILES: C/N=C(\O)COC